**Computed bond dissociation enthalpies (isolated molecules, 298.15 K, machine-learned potential, ±0.4 kcal/mol)**

FCCCCCF

| bond | radicals formed | bond dissociation enthalpy (kcal/mol) |
| --- | --- | --- |
| C-C | [CH2]CF + [CH2]CCF | 89.9 |
| C-C | [CH2]F + [CH2]CCCF | 91.6 |
| C-H | FCC[CH]CCF + hydrogen atom, [H] | 99.4 |
| C-H | F[CH]CCCCF + hydrogen atom, [H] | 99.5 |
| C-H | FC[CH]CCCF + hydrogen atom, [H] | 99.7 |
| C-F | fluorine atom, [F] + [CH2]CCCCF | 112.9 |

FCCCCCS

| bond | radicals formed | bond dissociation enthalpy (kcal/mol) |
| --- | --- | --- |
| C-S | [CH2]CCCCF + sulfanyl radical, [SH] | 74.7 |
| C-C | [CH2]CCCF + [CH2]S | 83.2 |
| S-H | FCCCCC[S] + hydrogen atom, [H] | 86.8 |
| C-C | [CH2]CCF + [CH2]CS | 88.3 |
| C-C | [CH2]CF + [CH2]CCS | 90.0 |
| C-C | [CH2]F + [CH2]CCCS | 91.8 |
| C-H | FCCCC[CH]S + hydrogen atom, [H] | 94.0 |
| C-H | FCCC[CH]CS + hydrogen atom, [H] | 97.7 |
| C-H | FC[CH]CCCS + hydrogen atom, [H] | 99.0 |
| C-H | FCC[CH]CCS + hydrogen atom, [H] | 99.6 |
| C-H | F[CH]CCCCS + hydrogen atom, [H] | 99.6 |
| C-F | fluorine atom, [F] + [CH2]CCCCS | 113.2 |

N#CCCCCCCN

| bond | radicals formed | bond dissociation enthalpy (kcal/mol) |
| --- | --- | --- |
| C-C | [CH2]CCCCC#N + [CH2]N | 81.8 |
| C-C | [CH2]C#N + [CH2]CCCCN | 83.5 |
| C-N | [CH2]CCCCCC#N + amino radical, [NH2] | 85.2 |
| C-C | [CH2]CCCC#N + [CH2]CN | 88.8 |
| C-C | [CH2]CCC#N + [CH2]CCN | 89.1 |
| C-C | [CH2]CC#N + [CH2]CCCN | 90.7 |
| C-H | N#CCCCCC[CH]N + hydrogen atom, [H] | 91.9 |
| C-H | N#C[CH]CCCCCN + hydrogen atom, [H] | 92.7 |
| C-H | N#CCCC[CH]CCN + hydrogen atom, [H] | 96.4 |
| C-H | N#CCC[CH]CCCN + hydrogen atom, [H] | 99.2 |
| C-H | N#CCCCC[CH]CN + hydrogen atom, [H] | 99.5 |
| N-H | N#CCCCCCC[NH] + hydrogen atom, [H] | 99.5 |
| C-H | N#CC[CH]CCCCN + hydrogen atom, [H] | 99.6 |
| C-C | [C]#N + [CH2]CCCCCN | 121.7 |